**Calculated bond dissociation enthalpy by substituent (isolated molecules, 298.15 K, from a machine-learned potential, ±2 kJ/mol)**

{"substituent": "2-furyl", "molecule": "O=C(NO)Nc1ccco1", "product": "O=C([N]c1ccco1)NO + [H]", "bond_dissociation_enthalpy_kj_per_mol": 341.0}
{"substituent": "cyano", "molecule": "N#CNC(=O)NO", "product": "N#C[N]C(=O)NO + [H]", "bond_dissociation_enthalpy_kj_per_mol": 407.7}
{"substituent": "propynyl", "molecule": "CC#CNC(=O)NO", "product": "CC#C[N]C(=O)NO + [H]", "bond_dissociation_enthalpy_kj_per_mol": 371.1}
{"substituent": "4-chlorophenyl", "molecule": "O=C(NO)Nc1ccc(Cl)cc1", "product": "O=C([N]c1ccc(Cl)cc1)NO + [H]", "bond_dissociation_enthalpy_kj_per_mol": 389.0}
{"substituent": "hydroxy", "molecule": "O=C(NO)NO", "product": "O=C([N]O)NO + [H]", "bond_dissociation_enthalpy_kj_per_mol": 344.9}

{"substituent": "trifluoromethyl", "molecule": "Nc1ccc(C(F)(F)F)cc1", "product": "Nc1c[c]c(C(F)(F)F)cc1 + [H]", "bond_dissociation_enthalpy_kj_per_mol": 476.7}
{"substituent": "bromo", "molecule": "Nc1ccc(Br)cc1", "product": "Nc1c[c]c(Br)cc1 + [H]", "bond_dissociation_enthalpy_kj_per_mol": 476.2}
{"substituent": "methoxycarbonyl", "molecule": "COC(=O)c1ccc(N)cc1", "product": "COC(=O)c1[c]cc(N)cc1 + [H]", "bond_dissociation_enthalpy_kj_per_mol": 474.9}
{"substituent": "acetyl", "molecule": "CC(=O)c1ccc(N)cc1", "product": "CC(=O)c1[c]cc(N)cc1 + [H]", "bond_dissociation_enthalpy_kj_per_mol": 467.2}
{"substituent": "vinyl", "molecule": "C=Cc1ccc(N)cc1", "product": "C=Cc1[c]cc(N)cc1 + [H]", "bond_dissociation_enthalpy_kj_per_mol": 468.7}

{"substituent": "aminomethyl", "molecule": "C=CC(N)C(=O)NCCN", "product": "C=C[CH]N + NCCN[C]=O", "bond_dissociation_enthalpy_kj_per_mol": 278.3}
{"substituent": "silyl", "molecule": "C=CC(N)C(=O)NC[SiH3]", "product": "C=C[CH]N + O=[C]NC[SiH3]", "bond_dissociation_enthalpy_kj_per_mol": 283.6}
{"substituent": "trifluoromethoxy", "molecule": "C=CC(N)C(=O)NCOC(F)(F)F", "product": "C=C[CH]N + O=[C]NCOC(F)(F)F", "bond_dissociation_enthalpy_kj_per_mol": 287.7}
{"substituent": "vinyl", "molecule": "C=CCNC(=O)C(N)C=C", "product": "C=CCN[C]=O + C=C[CH]N", "bond_dissociation_enthalpy_kj_per_mol": 281.7}
{"substituent": "formyl", "molecule": "C=CC(N)C(=O)NCC=O", "product": "C=C[CH]N + O=[C]NCC=O", "bond_dissociation_enthalpy_kj_per_mol": 283.8}